**Computed deprotonation enthalpies (isolated molecules, 298.15 K, ±0.019 eV)**

O=C(O)CC1CCO1:

| ion formed | atom | deprotonation enthalpy (eV) |
| --- | --- | --- |
| O=C([O-])CC1CCO1 | O | 14.793 |
| O=C(O)[CH-]C1CCO1 | C | 15.614 |

O=CC1CCO1:

| ion formed | atom | deprotonation enthalpy (eV) |
| --- | --- | --- |
| O=C[C-]1CCO1 | C | 15.943 |